**Computed conformers (isolated molecules, atoms numbered as in the SMILES, hydrogens last, machine-learned potential, ±0.004 eV)**

C[C@H]1CCCc2cc(Cl)c(/C=N/O)c(NN)c21

{"conformer": "1", "shape": "C8-C10-C11-N12 165°; C11-N12-O13-H30 177°; C10-C14-N15-N16 -117°; C14-N15-N16-H32 -156°; hydrogen bond N15-H···N12 1.91 Å", "energy_above_the_lowest_ev": 0.000}
{"conformer": "2", "shape": "C8-C10-C11-N12 170°; C11-N12-O13-H30 176°; C10-C14-N15-N16 -130°; C14-N15-N16-H32 -151°; hydrogen bond N15-H···N12 1.86 Å", "energy_above_the_lowest_ev": 0.047}
{"conformer": "3", "shape": "C8-C10-C11-N12 159°; C11-N12-O13-H30 179°; C10-C14-N15-N16 -113°; C14-N15-N16-H32 19°; hydrogen bond N15-H···N12 1.93 Å", "energy_above_the_lowest_ev": 0.050}
{"conformer": "4", "shape": "C8-C10-C11-N12 175°; C11-N12-O13-H30 180°; C10-C14-N15-N16 88°; C14-N15-N16-H32 -89°; hydrogen bond N15-H···N12 2.11 Å", "energy_above_the_lowest_ev": 0.086}
{"conformer": "5", "shape": "C8-C10-C11-N12 -48°; C11-N12-O13-H30 -179°; C10-C14-N15-N16 -63°; C14-N15-N16-H32 -24°", "energy_above_the_lowest_ev": 0.121}

C[C@H]1CCCc2cc(Cl)c(/C=N\O)c(NN)c21

{"conformer": "1", "shape": "C8-C10-C11-N12 -124°; C11-N12-O13-H30 172°; C10-C14-N15-N16 -120°; C14-N15-N16-H32 -158°", "energy_above_the_lowest_ev": 0.000}
{"conformer": "2", "shape": "C8-C10-C11-N12 -73°; C11-N12-O13-H30 177°; C10-C14-N15-N16 -61°; C14-N15-N16-H32 94°", "energy_above_the_lowest_ev": 0.022}
{"conformer": "3", "shape": "C8-C10-C11-N12 125°; C11-N12-O13-H30 -176°; C10-C14-N15-N16 -107°; C14-N15-N16-H32 -157°; hydrogen bond N15-H···O13 2.10 Å", "energy_above_the_lowest_ev": 0.041}

COc1ccc(/C=C/C=C/C2CC2)cc1

{"conformer": "1", "shape": "C1-O2-C3-C4 1°; C5-C6-C7-C8 -178°; C7-C8-C9-C10 180°; C9-C10-C11-C12 89°", "energy_above_the_lowest_ev": 0.000}
{"conformer": "2", "shape": "C1-O2-C3-C4 -2°; C5-C6-C7-C8 175°; C7-C8-C9-C10 180°; C9-C10-C11-C12 19°", "energy_above_the_lowest_ev": 0.001}
{"conformer": "3", "shape": "C1-O2-C3-C4 -2°; C5-C6-C7-C8 1°; C7-C8-C9-C10 180°; C9-C10-C11-C12 -77°", "energy_above_the_lowest_ev": 0.090}
{"conformer": "4", "shape": "C1-O2-C3-C4 -178°; C5-C6-C7-C8 -10°; C7-C8-C9-C10 -32°; C9-C10-C11-C12 -90°", "energy_above_the_lowest_ev": 0.134}
{"conformer": "5", "shape": "C1-O2-C3-C4 -2°; C5-C6-C7-C8 164°; C7-C8-C9-C10 -34°; C9-C10-C11-C12 -23°", "energy_above_the_lowest_ev": 0.136}

COc1ccc(/C=C/C=C\C2CC2)cc1

{"conformer": "1", "shape": "C1-O2-C3-C4 0°; C5-C6-C7-C8 179°; C7-C8-C9-C10 180°; C9-C10-C11-C12 57°", "energy_above_the_lowest_ev": 0.000}
{"conformer": "2", "shape": "C1-O2-C3-C4 1°; C5-C6-C7-C8 2°; C7-C8-C9-C10 180°; C9-C10-C11-C12 -125°", "energy_above_the_lowest_ev": 0.009}
{"conformer": "3", "shape": "C1-O2-C3-C4 -1°; C5-C6-C7-C8 6°; C7-C8-C9-C10 -178°; C9-C10-C11-C12 -145°", "energy_above_the_lowest_ev": 0.016}

COc1ccc(/C=C\C=C/C2CC2)cc1

{"conformer": "1", "shape": "C1-O2-C3-C4 1°; C5-C6-C7-C8 38°; C7-C8-C9-C10 -171°; C9-C10-C11-C12 147°", "energy_above_the_lowest_ev": 0.000}
{"conformer": "2", "shape": "C1-O2-C3-C4 -179°; C5-C6-C7-C8 -145°; C7-C8-C9-C10 -173°; C9-C10-C11-C12 48°", "energy_above_the_lowest_ev": 0.075}
{"conformer": "3", "shape": "C1-O2-C3-C4 -179°; C5-C6-C7-C8 -36°; C7-C8-C9-C10 172°; C9-C10-C11-C12 -49°", "energy_above_the_lowest_ev": 0.077}
{"conformer": "4", "shape": "C1-O2-C3-C4 180°; C5-C6-C7-C8 -38°; C7-C8-C9-C10 -49°; C9-C10-C11-C12 -158°", "energy_above_the_lowest_ev": 0.078}
{"conformer": "5", "shape": "C1-O2-C3-C4 -179°; C5-C6-C7-C8 -38°; C7-C8-C9-C10 174°; C9-C10-C11-C12 -81°", "energy_above_the_lowest_ev": 0.090}

COc1ccc(/C=C\C=C\C2CC2)cc1

{"conformer": "1", "shape": "C1-O2-C3-C4 178°; C5-C6-C7-C8 -143°; C7-C8-C9-C10 -176°; C9-C10-C11-C12 146°", "energy_above_the_lowest_ev": 0.000}
{"conformer": "2", "shape": "C1-O2-C3-C4 -180°; C5-C6-C7-C8 -40°; C7-C8-C9-C10 174°; C9-C10-C11-C12 87°", "energy_above_the_lowest_ev": 0.050}
{"conformer": "3", "shape": "C1-O2-C3-C4 -179°; C5-C6-C7-C8 -38°; C7-C8-C9-C10 173°; C9-C10-C11-C12 -90°", "energy_above_the_lowest_ev": 0.052}
{"conformer": "4", "shape": "C1-O2-C3-C4 -179°; C5-C6-C7-C8 -40°; C7-C8-C9-C10 175°; C9-C10-C11-C12 39°", "energy_above_the_lowest_ev": 0.064}